**Calculated conformers (isolated molecules, atoms numbered as in the SMILES, hydrogens last, from a machine-learned potential, ±0.4 kJ/mol)**

**CC(C)(C)NC[C@H]1CS[C@H](N)C1**

conformer: shape | relative energy (kJ/mol)
- 1: C1-C2-N5-C6 -51°; C2-N5-C6-C7 -165°; N5-C6-C7-C8 66°; S9-C10-N11-H29 -53° | 0.0
- 2: C1-C2-N5-C6 69°; C2-N5-C6-C7 -173°; N5-C6-C7-C8 59°; S9-C10-N11-H29 -52° | 1.2
- 3: C1-C2-N5-C6 173°; C2-N5-C6-C7 168°; N5-C6-C7-C8 -175°; S9-C10-N11-H29 -53° | 1.2
- 4: C1-C2-N5-C6 -60°; C2-N5-C6-C7 178°; N5-C6-C7-C8 172°; S9-C10-N11-H29 -55° | 2.1
- 5: C1-C2-N5-C6 179°; C2-N5-C6-C7 174°; N5-C6-C7-C8 -66°; S9-C10-N11-H29 67° | 3.4

**CC(C)(C)NC[C@H]1CS[C@@H](N)C1**

- 1: C1-C2-N5-C6 71°; C2-N5-C6-C7 -172°; N5-C6-C7-C8 61°; S9-C10-N11-H29 -66° | 0.0
- 2: C1-C2-N5-C6 -177°; C2-N5-C6-C7 -179°; N5-C6-C7-C8 174°; S9-C10-N11-H29 51° | 0.9
- 3: C1-C2-N5-C6 72°; C2-N5-C6-C7 -161°; N5-C6-C7-C8 -60°; S9-C10-N11-H29 -64° | 3.3
- 4: C1-C2-N5-C6 60°; C2-N5-C6-C7 -107°; N5-C6-C7-C8 176°; S9-C10-N11-H29 -65° | 5.5
- 5: C1-C2-N5-C6 -177°; C2-N5-C6-C7 180°; N5-C6-C7-C8 59°; S9-C10-N11-H29 -177° | 9.4

**CC(C)(C)NCN(C(=O)[C@H]1CCCCO1)c1cccc2ocnc12**

- 1: C1-C2-N5-C6 65°; C2-N5-C6-N7 -66°; N5-C6-N7-C8 -57°; C6-N7-C8-O9 -2°; N7-C8-C10-C11 -158°; C8 on C10 equatorial; hydrogen bond N5-H···O9 2.23 Å | 0.0
- 2: C1-C2-N5-C6 73°; C2-N5-C6-N7 -64°; N5-C6-N7-C8 -64°; C6-N7-C8-O9 6°; N7-C8-C10-C11 -175°; C8 on C10 equatorial | 0.2
- 3: C1-C2-N5-C6 172°; C2-N5-C6-N7 170°; N5-C6-N7-C8 83°; C6-N7-C8-O9 0°; N7-C8-C10-C11 -163°; C8 on C10 equatorial | 2.1
- 4: C1-C2-N5-C6 170°; C2-N5-C6-N7 158°; N5-C6-N7-C8 99°; C6-N7-C8-O9 -178°; N7-C8-C10-C11 177°; C8 on C10 equatorial | 2.1